## Conformers of CN(/C=C/Cl)CCO (calculated, gas phase, atoms numbered as in the SMILES, hydrogens last, machine-learned potential, ±0.1 kcal/mol)

| conformer | shape | relative energy (kcal/mol) |
| --- | --- | --- |
| 1 | C1-N2-C3-C4 -8°; C1-N2-C6-C7 78°; N2-C6-C7-O8 58°; C6-C7-O8-H18 -44° | 0.00 |
| 2 | C1-N2-C3-C4 8°; C1-N2-C6-C7 -149°; N2-C6-C7-O8 58°; C6-C7-O8-H18 -47° | 0.73 |
| 3 | C1-N2-C3-C4 6°; C1-N2-C6-C7 70°; N2-C6-C7-O8 -178°; C6-C7-O8-H18 -178° | 1.95 |
| 4 | C1-N2-C3-C4 166°; C1-N2-C6-C7 105°; N2-C6-C7-O8 60°; C6-C7-O8-H18 -56° | 2.13 |
| 5 | C1-N2-C3-C4 -159°; C1-N2-C6-C7 78°; N2-C6-C7-O8 -71°; C6-C7-O8-H18 176° | 2.24 |

18
CN(/C=C/Cl)CCO conformer 1, 0.00 kcal/mol
C 0.009 0.686 -1.340
N -0.145 0.180 0.009
C -1.400 0.354 0.578
C -2.407 1.062 0.055
Cl -3.869 1.298 0.948
C 0.473 -1.123 0.240
C 1.974 -0.981 0.402
O 2.285 -0.101 1.461
H 1.031 0.529 -1.672
H -0.671 0.188 -2.042
H -0.194 1.755 -1.358
H -1.524 -0.108 1.549
H -2.392 1.552 -0.903
H 0.237 -1.824 -0.571
H 0.062 -1.528 1.164
H 2.434 -0.642 -0.532
H 2.406 -1.949 0.648
H 1.692 0.652 1.363

18
CN(/C=C/Cl)CCO conformer 2, 0.73 kcal/mol
C -1.487 0.644 -0.802
N -0.292 0.048 -0.241
C -0.504 -0.872 0.779
C -1.689 -1.359 1.164
Cl -1.780 -2.582 2.383
C 0.809 0.983 0.001
C 2.149 0.293 -0.162
O 2.273 -0.274 -1.449
H -2.132 -0.137 -1.200
H -1.204 1.305 -1.617
H -2.055 1.218 -0.058
H 0.391 -1.228 1.271
H -2.643 -1.073 0.755
H 0.735 1.455 0.988
H 0.737 1.763 -0.755
H 2.947 1.027 -0.056
H 2.296 -0.466 0.613
H 1.449 -0.744 -1.613

18
CN(/C=C/Cl)CCO conformer 3, 1.95 kcal/mol
C 0.620 -1.409 -0.781
N 0.809 -0.247 0.056
C 0.519 -0.385 1.397
C 0.195 -1.528 2.018
Cl -0.018 -1.563 3.735
C 0.506 1.041 -0.539
C -0.975 1.266 -0.791
O -1.093 2.541 -1.400
H 1.261 -2.218 -0.432
H 0.903 -1.159 -1.801
H -0.416 -1.770 -0.780
H 0.603 0.527 1.975
H 0.076 -2.484 1.538
H 1.045 1.127 -1.483
H 0.875 1.826 0.121
H -1.368 0.481 -1.444
H -1.519 1.225 0.158
H -2.021 2.729 -1.544

18
CN(/C=C/Cl)CCO conformer 4, 2.13 kcal/mol
C -1.112 -0.610 1.554
N -0.270 -0.361 0.400
C 0.069 -1.465 -0.363
C 0.602 -1.460 -1.592
Cl 1.010 -2.953 -2.365
C -0.508 0.914 -0.265
C 0.593 1.908 0.049
O 1.852 1.433 -0.383
H -0.788 -1.519 2.056
H -2.168 -0.713 1.283
H -1.015 0.214 2.258
H -0.082 -2.416 0.132
H 0.851 -0.581 -2.162
H -1.471 1.313 0.063
H -0.567 0.758 -1.342
H 0.414 2.843 -0.480
H 0.605 2.120 1.123
H 1.984 0.575 0.033